# Computed conformers of NCc1ccc2cc(F)oc2c1 (isolated molecules, atoms numbered as in the SMILES, hydrogens last, machine-learned potential, ±0.4 kJ/mol)

conformer,shape,energy above the lowest (kJ/mol)
1,H13-N1-C2-C3 -176°; N1-C2-C3-C4 47°,0.0
2,H13-N1-C2-C3 59°; N1-C2-C3-C4 89°,0.1